Distorted molecules, calculated forces (eV/Å, ±0.009) and positions (Å). Atoms in the order of the SMILES, hydrogens last

OB(O)[C@@H]1C=CCC[C@@H]1Cl

Energy above the relaxed shape: 1.341 eV

{"atoms": ["O", "B", "O", "C", "C", "C", "C", "C", "C", "Cl", "H", "H", "H", "H", "H", "H", "H", "H", "H", "H"],
 "forces": [[3.762, 2.023, -0.446], [-3.973, -1.637, 0.535], [2.047, 0.75, -0.636], [-0.331, -1.366, -0.899], [2.488, -7.066, 0.976], [-0.365, 6.207, -1.557], [1.59, -0.876, -0.016], [-1.507, 1.994, 0.048], [-0.422, -1.719, 2.564], [1.046, 0.409, -0.387], [-2.026, -1.182, 1.233], [-0.442, -0.128, -0.411], [0.149, 1.642, 0.684], [-2.876, 1.928, -0.08], [0.217, -0.215, 0.073], [-0.172, 0.071, 0.031], [-0.375, -0.18, 0.449], [0.853, -0.732, 0.777], [0.348, 0.23, -1.047], [-0.013, -0.151, -1.892]],
 "positions": [[0.351, -0.711, 2.478], [-0.427, -1.125, 1.501], [-1.638, -1.683, 2.026], [-0.154, -1.055, -0.057], [1.26, -0.643, -0.233], [1.728, 0.468, -0.595], [0.732, 1.667, -0.846], [-0.693, 1.302, -0.448], [-1.025, -0.067, -0.894], [-2.823, -0.478, -0.646], [1.181, -0.261, 2.072], [-2.222, -1.922, 1.319], [-0.282, -2.124, -0.489], [2.176, -1.499, -0.106], [2.766, 0.703, -0.75], [1.1, 2.515, -0.269], [0.839, 1.963, -1.909], [-1.416, 2.03, -0.943], [-0.875, 1.341, 0.664], [-0.801, -0.249, -1.892]]}

Bond to hydrogen, length, relaxed length, force on H away from its neighbour:
O1–H11 1.028 0.960 -2.641
O3–H12 0.948 0.959 0.611
C4–H13 1.160 1.095 -1.784
C5–H14 1.260 1.085 -3.408
C6–H15 1.075 1.084 0.152
C7–H16 1.090 1.092 0.014
C7–H17 1.109 1.094 -0.515
C8–H18 1.139 1.088 -1.347
C8–H19 1.127 1.092 -1.081
C9–H20 1.039 1.090 1.841

CS(=O)(=O)Cc1cccc(CC#N)c1

Energy above the relaxed shape: 2.209 eV

{"atoms": ["C", "S", "O", "O", "C", "C", "C", "C", "C", "C", "C", "C", "N", "C", "H", "H", "H", "H", "H", "H", "H", "H", "H", "H", "H"],
 "forces": [[-1.53, -2.179, 0.32], [-3.852, -8.893, -8.479], [3.198, 10.556, 4.835], [-0.836, -1.367, 1.963], [-1.217, -2.592, 2.925], [0.17, 2.803, -3.36], [2.898, -0.091, -1.275], [-2.807, 0.332, 2.377], [0.895, -2.559, -1.334], [1.589, 3.244, -2.51], [2.46, 2.078, 1.239], [-0.531, -1.993, 0.888], [0.047, 1.671, -0.718], [-0.792, -2.722, 3.283], [0.575, -0.741, 0.742], [1.224, 1.423, -1.523], [0.324, 1.46, 1.182], [0.438, 0.314, -0.125], [0.817, 0.298, -0.075], [-0.637, 0.318, 0.48], [0.063, -1.112, -0.044], [0.243, -0.041, -0.323], [-0.836, -0.193, -0.705], [-1.472, -0.846, 0.426], [-0.433, 0.833, -0.188]],
 "positions": [[0.462, -1.511, 2.361], [-0.977, -0.607, 2.795], [-0.69, 0.6, 3.213], [-1.94, -1.442, 3.379], [-1.753, -0.334, 1.058], [-0.874, 0.376, 0.207], [-0.848, 1.776, 0.265], [0.093, 2.521, -0.612], [0.763, 1.863, -1.559], [0.621, 0.395, -1.718], [1.341, -0.292, -2.92], [1.74, -1.66, -2.647], [1.879, -2.764, -2.275], [-0.246, -0.233, -0.949], [0.964, -1.604, 3.295], [1.05, -0.916, 1.765], [0.207, -2.491, 1.821], [-2.023, -1.356, 0.74], [-2.743, 0.101, 1.307], [-1.275, 2.298, 1.083], [0.147, 3.63, -0.514], [1.437, 2.411, -2.19], [0.823, -0.186, -3.839], [2.322, 0.296, -3.119], [-0.243, -1.348, -0.982]]}

Bond to hydrogen, length, relaxed length, force on H away from its neighbour:
C1–H15 1.064 1.087 0.987
C1–H16 1.027 1.086 2.409
C1–H17 1.148 1.087 -1.875
C5–H18 1.104 1.089 -0.362
C5–H19 1.110 1.092 -0.629
C7–H20 1.060 1.080 0.784
C8–H21 1.115 1.081 -1.107
C9–H22 1.074 1.083 0.321
C11–H23 1.060 1.092 1.000
C11–H24 1.161 1.090 -1.745
C14–H25 1.115 1.084 -0.828